**Isomers, computed (gas phase, 298.15 K)**

C5H6F2O (±0.008 eV):

isomer: ΔH relative to the lowest isomer listed (eV)
O=C(/C=C\CF)CF: 0.018
O=C(/C=C/CF)CF: 0.000

C10H15BF6O3 (±0.013 eV):

CC(C)(C)[C@@H]1C[C@@](OC(F)(F)F)(C(F)(F)F)[C@H]1B(O)O: 0.016
CC(C)(C)[C@@H]1C[C@](OC(F)(F)F)(C(F)(F)F)[C@@H]1B(O)O: 0.329
CC(C)(C)[C@@H]1C[C@@](OC(F)(F)F)(C(F)(F)F)[C@@H]1B(O)O: 0.113
CC(C)(C)[C@@H]1C[C@](OC(F)(F)F)(C(F)(F)F)[C@H]1B(O)O: 0.000

C12H21FS (±0.01 eV):

CC(C)(F)[C@@H]1CC[C@@H]2CSCC[C@H]2C1: 0.194
CC(C)(F)[C@@H]1CC[C@H]2CSCC[C@H]2C1: 0.336
CC(C)(F)[C@@H]1CC[C@H]2CSCC[C@@H]2C1: 0.000
CC(C)(F)[C@@H]1CC[C@@H]2CSCC[C@@H]2C1: 0.122

C8H16 (±0.008 eV):

CC/C=C(\C)C(C)C: 0.000
CC/C=C(/C)C(C)C: 0.013

C11H13NO3 (±0.03 eV):

Nc1ccc(CC(=O)[C@@H](O)[C@@H]2CO2)cc1: 1.691
CN(C)c1cccc(C(=O)OCC=O)c1: 1.026
CC(=O)c1cccc(NC(=O)CCO)c1: 0.000
CC(=O)CNC(=O)c1cccc(CO)c1: 0.170

C6H5ClO2 (±0.008 eV):

C#C[C@@H]1COC(=O)[C@H]1Cl: 0.000
C#C[C@@H]1COC(=O)[C@@H]1Cl: 0.013